Reaction enthalpies from bond strengths, calculated (gas phase, 298.15 K, bond dissociation enthalpies in kJ/mol, ±2 kJ/mol)

C#CCCC(=O)OC(C)CC(=C)C + hydrogen sulfide (S) -> C#CCCC(=O)OC(C)CS + propene (C=CC): ΔH 29.3 kJ/mol
  broken: C-C in C#CCCC(=O)OC(C)CC(=C)C 416.1, S-H in hydrogen sulfide (S) 380.5
  formed: C-S in C#CCCC(=O)OC(C)CS 316.9, C-H in propene (C=CC) 450.4